**Calculated bonds broken and formed (isolated molecules, 298.15 K, bond dissociation enthalpies in kcal/mol, ±0.5 kcal/mol)**

C#CCNCCN + ammonia, N -> NCCNN + propyne, C#CC: ΔH 23.7 kcal/mol
  broken: N-C in C#CCNCCN 70.9, N-H in ammonia, N 107.2
  formed: N-N in NCCNN 62.9, C-H in propyne, C#CC 91.5

C=C(N)C=CO + hydrogen bromide, Br -> C=C(N)Br + vinyl alcohol, C=CO: ΔH 13.9 kcal/mol
  broken: C-C in C=C(N)C=CO 116.6, Br-H in hydrogen bromide, Br 87.2
  formed: C-Br in C=C(N)Br 76.8, C-H in vinyl alcohol, C=CO 113.1

COC1CCCCS1 + hydrogen sulfide, S -> methanethiol, CS + OC1CCCCS1: ΔH -7.4 kcal/mol
  broken: C-O in COC1CCCCS1 78.9, S-H in hydrogen sulfide, S 90.9
  formed: C-S in methanethiol, CS 74.4, O-H in OC1CCCCS1 102.8